Calculated positions (Å) and forces (kJ/mol/Å, ±0.9), distorted molecules. Atoms in the order of the SMILES, hydrogens last

# CO/C(CC(F)F)=N\CC1CC1

Energy above the relaxed shape: 50.2 kJ/mol

25
positions, forces
C -1.223 0.727 2.353 -22.4 -403.1 -101.3
O -0.144 0.495 1.398 -87.2 -2.0 70.9
C 0.075 -0.768 0.894 -168.0 131.1 102.4
C -0.872 -1.884 1.170 22.7 -60.3 177.0
C -1.865 -2.102 0.079 -114.1 125.8 270.1
F -2.642 -3.146 0.415 -25.2 -37.6 -24.7
F -2.692 -0.995 0.035 17.7 -39.1 -43.5
N 1.000 -0.966 0.107 191.6 -29.9 -189.1
C 1.833 0.150 -0.332 112.4 -21.3 -2.5
C 1.456 0.627 -1.722 127.3 -312.1 -31.9
C 0.379 1.570 -1.859 -158.4 135.7 -77.1
C 1.795 1.999 -2.125 46.6 106.8 -56.2
H -2.204 0.428 1.919 69.6 20.6 17.9
H -1.248 1.721 2.549 25.7 275.7 61.9
H -1.063 0.106 3.261 -0.2 63.3 -41.9
H -0.268 -2.798 1.242 -15.5 25.2 -4.4
H -1.395 -1.766 2.149 18.8 -13.7 -85.9
H -1.409 -2.248 -0.827 72.4 -31.8 -233.7
H 2.890 -0.223 -0.353 -81.9 29.5 0.8
H 1.795 0.998 0.356 -1.8 -4.5 -3.0
H 1.564 -0.183 -2.503 -20.7 101.9 91.2
H -0.085 1.959 -0.972 -10.8 -3.8 23.9
H -0.283 1.532 -2.726 20.6 -11.9 31.8
H 2.280 2.660 -1.421 -7.6 -11.0 19.2
H 2.076 2.231 -3.153 -11.7 -34.1 28.2

# c1ccc(Cc2cccnc2[C@@H]2CO2)cc1

Energy above the relaxed shape: 62.4 kJ/mol

29
positions, forces
C -3.443 -1.109 1.259 126.9 66.8 -0.7
C -3.390 0.159 0.652 48.1 -122.0 58.2
C -2.164 0.838 0.572 -159.0 143.0 -65.4
C -1.028 0.347 1.109 165.8 -123.9 106.6
C 0.310 1.100 1.043 -135.7 70.0 -65.0
C 1.371 0.335 0.355 -39.9 -21.2 -334.2
C 2.492 -0.159 0.960 -157.9 170.7 413.6
C 3.402 -0.891 0.342 318.0 -154.6 -125.8
C 3.247 -1.082 -1.021 177.9 -189.4 -65.1
N 2.218 -0.661 -1.725 -53.1 71.6 -1.0
C 1.295 0.073 -1.079 141.1 -73.8 200.0
C 0.185 0.512 -1.883 -213.4 -18.2 -10.9
C 0.320 1.323 -3.087 70.9 -58.4 32.7
O -0.086 1.900 -1.838 -26.5 89.0 -51.4
C -1.074 -0.913 1.757 81.0 -35.6 -35.0
C -2.243 -1.656 1.810 -114.9 31.4 -11.2
H -4.373 -1.645 1.304 -13.0 -15.3 5.9
H -4.290 0.580 0.255 -22.4 25.4 -21.3
H -2.143 1.834 0.113 -0.8 -41.9 3.0
H 0.652 1.311 2.038 4.5 26.8 55.7
H 0.092 2.060 0.503 43.9 -74.3 55.2
H 2.597 0.059 2.059 -3.0 -26.3 -107.2
H 4.328 -1.259 0.847 -102.5 30.1 -45.7
H 4.021 -1.712 -1.569 -105.8 92.8 60.7
H -0.750 -0.065 -1.751 57.8 9.2 -22.0
H -0.386 1.211 -3.889 -44.3 25.2 3.9
H 1.332 1.541 -3.388 9.9 24.1 -3.8
H -0.120 -1.360 2.107 -75.2 38.1 -4.1
H -2.295 -2.631 2.306 21.4 40.7 -25.7